# Electron affinities of radicals, computed (gas phase, 298.15 K, machine-learned potential, ±0.6 kcal/mol)

radical,anion,electron affinity (kcal/mol)
COC(=O)c1ccc2c(c1)[N]C(OC)=N2,COC(=O)c1ccc2nc(OC)[n-]c2c1,75.6